Calculated bond dissociation enthalpies of CCC(=O)N(C)C[N+](=O)[O-] (isolated molecules, 298.15 K, ±2 kJ/mol):

| bond | radicals formed | bond dissociation enthalpy (kJ/mol) |
| --- | --- | --- |
| C-H | [CH2]CC(=O)N(C)C[N+](=O)[O-] + [H] | 427 |
| C-H | [CH2]N(C[N+](=O)[O-])C(=O)CC + [H] | 397 |
| C-N | CC[C]=O + C[N]C[N+](=O)[O-] | 395 |
| C-H | C[CH]C(=O)N(C)C[N+](=O)[O-] + [H] | 394 |
| C-H | CCC(=O)N(C)[CH][N+](=O)[O-] + [H] | 393 |
| C-N | CCC(=O)[N]C[N+](=O)[O-] + [CH3] | 386 |
| C-N | CCC(=O)[N]C + [CH2][N+](=O)[O-] | 384 |
| C-C | [CH2]C + CN([C]=O)C[N+](=O)[O-] | 368 |
| C-C | [CH3] + [CH2]C(=O)N(C)C[N+](=O)[O-] | 365 |
| C-N | [CH2]N(C)C(=O)CC + O=[N+][O-] | 229 |